Bonds broken and formed (computed, isolated molecules, 298.15 K, bond dissociation enthalpies in kJ/mol, from a machine-learned potential, ±2 kJ/mol)

N#CCCCCCBr + chloromethane, CCl -> CC(C#N)CCCCBr + hydrogen chloride, Cl
Broken: C-H in N#CCCCCCBr 390, C-Cl in chloromethane, CCl 350
Formed: C-C in CC(C#N)CCCCBr 346, H-Cl in hydrogen chloride, Cl 431
ΔH = 740 - 777 = -37 kJ/mol